Bond dissociation enthalpy by substituent (calculated, gas phase, 298.15 K, from a machine-learned potential, ±0.5 kcal/mol):

substituent	molecule	product	bond dissociation enthalpy (kcal/mol)
methyl	CCc1ccc(C)cn1	CCc1ccc(C)[c]n1 + [H]	106.4
methoxy	CCc1ccc(OC)cn1	CCc1ccc(OC)[c]n1 + [H]	105.1
mercapto	CCc1ccc(S)cn1	CCc1ccc(S)[c]n1 + [H]	106.6
ethynyl	C#Cc1ccc(CC)nc1	C#Cc1[c]nc(CC)cc1 + [H]	107.8
isopropyl	CCc1ccc(C(C)C)cn1	CCc1ccc(C(C)C)[c]n1 + [H]	105.9
methylsulfonyl	CCc1ccc(S(C)(=O)=O)cn1	CCc1ccc(S(C)(=O)=O)[c]n1 + [H]	107.9
formyl	CCc1ccc(C=O)cn1	CCc1ccc(C=O)[c]n1 + [H]	106.9
tert-butyl	CCc1ccc(C(C)(C)C)cn1	CCc1ccc(C(C)(C)C)[c]n1 + [H]	104.9
amino	CCc1ccc(N)cn1	CCc1ccc(N)[c]n1 + [H]	106.0
nitro	CCc1ccc([N+](=O)[O-])cn1	CCc1ccc([N+](=O)[O-])[c]n1 + [H]	108.8
H	2-ethylpyridine, CCc1ccccn1	CCc1ccc[c]n1 + [H]	106.9
cyclopropyl	CCc1ccc(C2CC2)cn1	CCc1ccc(C2CC2)[c]n1 + [H]	105.3
phenyl	CCc1ccc(-c2ccccc2)cn1	CCc1ccc(-c2ccccc2)[c]n1 + [H]	106.2
carboxy	CCc1ccc(C(=O)O)cn1	CCc1ccc(C(=O)O)[c]n1 + [H]	107.9
acetamido	CCc1ccc(NC(C)=O)cn1	CCc1ccc(NC(C)=O)[c]n1 + [H]	105.4
aminomethyl	CCc1ccc(CN)cn1	CCc1ccc(CN)[c]n1 + [H]	106.4
cyano	CCc1ccc(C#N)cn1	CCc1ccc(C#N)[c]n1 + [H]	108.2
acetoxy	CCc1ccc(OC(C)=O)cn1	CCc1ccc(OC(C)=O)[c]n1 + [H]	107.6
benzyl	CCc1ccc(Cc2ccccc2)cn1	CCc1ccc(Cc2ccccc2)[c]n1 + [H]	106.7
acetyl	CCc1ccc(C(C)=O)cn1	CCc1ccc(C(C)=O)[c]n1 + [H]	105.7
methylthio	CCc1ccc(SC)cn1	CCc1ccc(SC)[c]n1 + [H]	105.8
trifluoromethyl	CCc1ccc(C(F)(F)F)cn1	CCc1ccc(C(F)(F)F)[c]n1 + [H]	107.6
carbamoyl	CCc1ccc(C(N)=O)cn1	CCc1ccc(C(N)=O)[c]n1 + [H]	104.2
methoxycarbonyl	CCc1ccc(C(=O)OC)cn1	CCc1ccc(C(=O)OC)[c]n1 + [H]	107.7
hydroxymethyl	CCc1ccc(CO)cn1	CCc1ccc(CO)[c]n1 + [H]	106.6
fluoro	CCc1ccc(F)cn1	CCc1ccc(F)[c]n1 + [H]	107.7
hydroxy	CCc1ccc(O)cn1	CCc1ccc(O)[c]n1 + [H]	105.6
dimethylamino	CCc1ccc(N(C)C)cn1	CCc1ccc(N(C)C)[c]n1 + [H]	103.9
bromo	CCc1ccc(Br)cn1	CCc1ccc(Br)[c]n1 + [H]	108.0
chloro	CCc1ccc(Cl)cn1	CCc1ccc(Cl)[c]n1 + [H]	108.1
ethyl	CCc1ccc(CC)nc1	CCc1[c]nc(CC)cc1 + [H]	106.4
vinyl	C=Cc1ccc(CC)nc1	C=Cc1[c]nc(CC)cc1 + [H]	105.5

substituent,molecule,product,bond dissociation enthalpy (kcal/mol)
vinyl,C=CC(Cl)CCOC,C=C[C](Cl)CCOC + [H],84.7
trimethylsilyl,COCCC(Cl)[Si](C)(C)C,COCC[C](Cl)[Si](C)(C)C + [H],91.7
4-nitrophenyl,COCCC(Cl)c1ccc([N+](=O)[O-])cc1,COCC[C](Cl)c1ccc([N+](=O)[O-])cc1 + [H],85.8
2-hydroxyethyl,COCCC(Cl)CCO,COCC[C](Cl)CCO + [H],93.1
ethyl,CCC(Cl)CCOC,CC[C](Cl)CCOC + [H],96.9
H,COCCCCl,COCC[CH]Cl + [H],98.2

substituent,molecule,product,bond dissociation enthalpy (kcal/mol)
methylperoxy,COOC(C)CCO,COOC(C)[CH]CO + [H],99.7
peroxycarboxy,CC(CCO)C(=O)OO,CC([CH]CO)C(=O)OO + [H],100.9
ethyl,CCC(C)CCO,CCC(C)[CH]CO + [H],98.5
acetoxy,CC(=O)OC(C)CCO,CC(=O)OC(C)[CH]CO + [H],100.2
formyl,CC(C=O)CCO,CC([CH]CO)C=O + [H],98.4
methyl,CC(C)CCO,CC(C)[CH]CO + [H],99.3
trifluoromethyl,CC(CCO)C(F)(F)F,CC([CH]CO)C(F)(F)F + [H],100.3
hydroxy,CC(O)CCO,CC(O)[CH]CO + [H],101.1
hydroxymethyl,CC(CO)CCO,CC([CH]CO)CO + [H],98.4
methoxy,COC(C)CCO,COC(C)[CH]CO + [H],100.9
acetamido,CC(=O)NC(C)CCO,CC(=O)NC(C)[CH]CO + [H],100.9
isopropyl,CC(C)C(C)CCO,CC(C)C(C)[CH]CO + [H],98.2
nitro,CC(CCO)[N+](=O)[O-],CC([CH]CO)[N+](=O)[O-] + [H],100.6
ethynyl,C#CC(C)CCO,C#CC(C)[CH]CO + [H],100.6
methylthio,CSC(C)CCO,CSC(C)[CH]CO + [H],97.8
fluoro,CC(F)CCO,CC(F)[CH]CO + [H],100.9
vinyl,C=CC(C)CCO,C=CC(C)[CH]CO + [H],99.6
dimethylamino,CC(CCO)N(C)C,CC([CH]CO)N(C)C + [H],100.4
bromo,CC(Br)CCO,CC(Br)[CH]CO + [H],97.6
aminomethyl,CC(CN)CCO,CC([CH]CO)CN + [H],98.4
cyano,CC(C#N)CCO,CC(C#N)[CH]CO + [H],101.9
chloro,CC(Cl)CCO,CC(Cl)[CH]CO + [H],98.9
tert-butyl,CC(CCO)C(C)(C)C,CC([CH]CO)C(C)(C)C + [H],98.0
methylsulfonyl,CC(CCO)S(C)(=O)=O,CC([CH]CO)S(C)(=O)=O + [H],97.1
cyclopropyl,CC(CCO)C1CC1,CC([CH]CO)C1CC1 + [H],99.3
acetyl,CC(=O)C(C)CCO,CC(=O)C(C)[CH]CO + [H],99.7
carbamoyl,CC(CCO)C(N)=O,CC([CH]CO)C(N)=O + [H],99.9
phenyl,CC(CCO)c1ccccc1,CC([CH]CO)c1ccccc1 + [H],99.8
benzyl,CC(CCO)Cc1ccccc1,CC([CH]CO)Cc1ccccc1 + [H],99.7
amino,CC(N)CCO,CC(N)[CH]CO + [H],101.1
mercapto,CC(S)CCO,CC(S)[CH]CO + [H],100.6
methoxycarbonyl,COC(=O)C(C)CCO,COC(=O)C(C)[CH]CO + [H],99.8
carboxy,CC(CCO)C(=O)O,CC([CH]CO)C(=O)O + [H],99.4